Calculated isomers (gas phase, 298.15 K)

C9H6F3N5O (±0.8 kcal/mol):

isomer: ΔH relative to the lowest isomer listed (kcal/mol)
- O=C(Nc1nn[nH]n1)c1cccc(C(F)(F)F)c1: 0.0
- FC(F)(F)O/C(=C\c1ccncc1)c1nnn[nH]1: 27.3

C9H16OS2 (±0.2 kcal/mol):

- CCO[C@]12CSCC[C@H]1CCS2: 2.5
- CCO[C@]12CSCC[C@@H]1CCS2: 0.0

C14H15ClN2O (±0.3 kcal/mol):

- N#Cc1ccc(/C=C/[C@H]2CCCN[C@H](Cl)O2)cc1: 0.0
- N#Cc1ccc(/C=C\[C@H]2CCCN[C@H](Cl)O2)cc1: 5.0
- N#Cc1ccc(/C=C/[C@H]2CCCN[C@@H](Cl)O2)cc1: 4.6
- N#Cc1ccc(/C=C\[C@H]2CCCN[C@@H](Cl)O2)cc1: 3.0

C10H13N5OS (±0.3 kcal/mol):

- C[C@H](c1nc(N)c[nH]1)[C@H]1NCc2oncc2S1: 0.0
- C[C@H](c1nc(N)c[nH]1)[C@@H]1NCc2oncc2S1: 0.3